Reaction enthalpies from bond strengths, calculated (gas phase, 298.15 K, bond dissociation enthalpies in kJ/mol, from a machine-learned potential, ±1.9 kJ/mol):

OCCc1nncs1 + hydrogen ([H][H]) -> methanol (CO) + Cc1nncs1; broken C-C in OCCc1nncs1 328.9, H-H in hydrogen ([H][H]) 435.4; formed C-H in methanol (CO) 401.6, C-H in Cc1nncs1 382.7; ΔH 764.3 - 784.3 = -20.0 kJ/mol